Calculated reaction thermochemistry (isolated molecules, 298.15 K, machine-learned potential, ±3 kJ/mol):

reaction	type	ΔH (kJ/mol)
CC(Cl)OC(F)(F)F + methylamine, CN -> NCC(Cl)OC(F)(F)F + methane, C	reverse of the exchange of groups with methane	-21.6
O=C(O)c1ccc(S(=O)(=O)CCl)[nH]1 + hydrogen chloride, Cl -> CS(=O)(=O)c1ccc(C(=O)O)[nH]1 + chlorine, ClCl	reverse of the chlorination of a saturated carbon	96.9
O=CCOc1cccc(Br)c1 + hydrogen, [H][H] -> OCCOc1cccc(Br)c1	reverse of the loss of hydrogen from the alcohol	-88.2
NC1CCN(Cl)C1Cl + hydrogen chloride, Cl -> NC1CCN(Cl)C1 + chlorine, ClCl	reverse of the chlorination of a saturated carbon	136.3
CC(=O)Oc1cccc2c([N+](=O)[O-])c(CN)[nH]c12 + water, O -> CC(=O)Oc1cccc2cc(CN)[nH]c12 + nitric acid, O[N+](=O)[O-]	reverse of the nitration of the aromatic ring with nitric acid	139.9
acetonitrile, CC#N + CN(C=O)Cc1ccncc1 -> N#CCN(C=O)Cc1ccncc1 + methane, C	reverse of the exchange of groups with methane	6.8